Geometry and vibrations, calculated (isolated molecules, Å, at the energy minimum)

CN[C@H](O)N(N)[C@H]1C[C@@H](/C=N/O)CS[C@H]1C(C)C, C11H24N4O2S

Vibrational wavenumbers, cm⁻¹: 27, 47, 52, 71, 80, 103, 113, 145, 158, 174, 186, 192, 238, 245, 248, 254, 273, 302, 318, 328, 334, 345, 369, 388, 395, 399, 418, 420, 445, 459, 494, 504, 573, 613, 700, 720, 778, 783, 825, 850, 861, 881, 907, 924, 932, 949, 952, 967, 975, 981, 1012, 1028, 1064, 1071, 1108, 1119, 1131, 1147, 1151, 1158, 1175, 1180, 1193, 1202, 1242, 1247, 1271, 1275, 1281, 1293, 1305, 1313, 1329, 1341, 1361, 1374, 1377, 1390, 1391, 1393, 1417, 1422, 1425, 1439, 1459, 1468, 1491, 1495, 1498, 1500, 1507, 1519, 1533, 1541, 1663, 1700, 2965, 3009, 3018, 3019, 3031, 3033, 3035, 3045, 3064, 3074, 3087, 3092, 3097, 3104, 3105, 3127, 3129, 3133, 3147, 3430, 3508, 3577, 3823, 3847
Zero-point energy: 230.4 kcal/mol
Entropy at 298.15 K (vibrations below 60 cm^-1 counted as 60): 609.0 J/(mol K)
Rotational constants (GHz): 0.390, 0.292, 0.210

42
CN[C@H](O)N(N)[C@H]1C[C@@H](/C=N/O)CS[C@H]1C(C)C C11H24N4O2S
C 0.99 -3.30 -2.02
N 1.01 -2.11 -2.86
C 0.32 -1.00 -2.27
O 0.13 -0.00 -3.26
N 1.01 -0.41 -1.14
N 2.33 -0.10 -1.56
C 0.34 0.75 -0.53
C -1.17 0.52 -0.38
C -1.91 1.75 0.12
C -3.39 1.51 0.24
N -3.88 0.35 0.07
O -5.27 0.38 0.26
C -1.38 2.26 1.45
S 0.35 2.73 1.34
C 1.02 1.12 0.81
C 1.00 0.02 1.90
C 2.11 -1.00 1.66
C 1.16 0.57 3.31
H 1.54 -4.10 -2.51
H -0.04 -3.64 -1.90
H 1.41 -3.14 -1.02
H 1.97 -1.81 -2.99
H -0.65 -1.37 -1.91
H 0.05 -0.47 -4.10
H 2.36 0.83 -1.96
H 2.93 -0.12 -0.74
H 0.47 1.62 -1.20
H -1.36 -0.33 0.28
H -1.59 0.27 -1.35
H -1.78 2.56 -0.61
H -4.04 2.35 0.50
H -5.52 -0.53 0.09
H -1.52 1.51 2.23
H -1.92 3.16 1.77
H 2.06 1.37 0.61
H 0.04 -0.50 1.84
H 3.09 -0.51 1.70
H 2.09 -1.76 2.44
H 2.00 -1.50 0.69
H 2.08 1.15 3.40
H 1.22 -0.26 4.02
H 0.34 1.22 3.61

C#Cn1cnc(OC(F)(F)F)c1, C6H3F3N2O

Vibrational wavenumbers, cm⁻¹: 14, 64, 96, 120, 174, 294, 347, 370, 426, 455, 520, 548, 564, 618, 624, 626, 686, 692, 709, 726, 790, 835, 927, 1023, 1046, 1194, 1211, 1244, 1270, 1309, 1331, 1378, 1422, 1535, 1620, 2226, 3277, 3310, 3470
Zero-point energy: 55.9 kcal/mol
Entropy at 298.15 K (vibrations below 60 cm^-1 counted as 60): 420.0 J/(mol K)
Rotational constants (GHz): 2.379, 0.519, 0.460

15
C#Cn1cnc(OC(F)(F)F)c1 C6H3F3N2O
C -2.50 -2.56 0.97
C -1.54 -1.95 0.58
N -0.46 -1.26 0.13
C 0.67 -1.79 -0.41
N 1.53 -0.86 -0.74
C 0.93 0.30 -0.40
O 1.63 1.45 -0.65
C 1.06 2.63 -0.32
F 1.90 3.58 -0.64
F 0.79 2.71 0.99
F -0.09 2.83 -0.96
C -0.31 0.12 0.15
H -3.34 -3.11 1.32
H 0.80 -2.85 -0.53
H -1.07 0.77 0.52

C=C[C@H](OC(=O)CCC)C(F)(F)F, C8H11F3O2

Vibrational wavenumbers, cm⁻¹: 14, 37, 53, 59, 81, 124, 142, 179, 214, 263, 284, 306, 325, 364, 398, 478, 522, 562, 574, 606, 644, 666, 735, 800, 875, 891, 914, 946, 958, 994, 1016, 1031, 1073, 1109, 1130, 1164, 1183, 1197, 1222, 1258, 1307, 1319, 1324, 1366, 1382, 1398, 1412, 1422, 1453, 1466, 1493, 1509, 1517, 1701, 1816, 3038, 3048, 3058, 3083, 3091, 3100, 3118, 3126, 3165, 3186, 3260
Zero-point energy: 116.6 kcal/mol
Entropy at 298.15 K (vibrations below 60 cm^-1 counted as 60): 496.3 J/(mol K)
Rotational constants (GHz): 1.381, 0.441, 0.386

24
C=C[C@H](OC(=O)CCC)C(F)(F)F C8H11F3O2
C -0.74 -2.93 -0.39
C -1.58 -2.12 -1.01
C -1.65 -0.64 -0.77
O -0.78 -0.25 0.27
C 0.11 0.75 -0.02
O 0.20 1.25 -1.11
C 0.89 1.12 1.20
C 2.16 1.90 0.87
C 3.20 1.04 0.17
C -3.05 -0.21 -0.36
F -3.92 -0.50 -1.33
F -3.47 -0.81 0.75
F -3.10 1.11 -0.15
H -0.72 -3.99 -0.62
H -0.05 -2.57 0.36
H -2.27 -2.50 -1.76
H -1.41 -0.09 -1.68
H 0.22 1.70 1.83
H 1.12 0.20 1.76
H 1.89 2.75 0.25
H 2.57 2.29 1.80
H 3.49 0.19 0.78
H 2.81 0.66 -0.78
H 4.10 1.62 -0.05

CP(C)[C@]1(OCc2[nH]cnc2C=O)Cc2csnc2C1, C13H16N3O2PS

Vibrational wavenumbers, cm⁻¹: 23, 35, 54, 62, 71, 113, 128, 137, 150, 187, 194, 199, 206, 235, 252, 262, 271, 288, 320, 356, 359, 388, 421, 439, 475, 510, 559, 587, 615, 644, 667, 688, 690, 712, 731, 738, 753, 795, 802, 804, 819, 827, 840, 846, 867, 877, 903, 922, 958, 963, 1015, 1016, 1025, 1033, 1083, 1092, 1104, 1123, 1167, 1193, 1197, 1235, 1264, 1275, 1276, 1309, 1313, 1317, 1332, 1377, 1384, 1412, 1416, 1457, 1459, 1467, 1474, 1477, 1480, 1482, 1492, 1516, 1536, 1607, 1619, 1733, 2975, 3030, 3032, 3050, 3055, 3057, 3114, 3118, 3119, 3125, 3130, 3134, 3135, 3239, 3263, 3633
Zero-point energy: 175.4 kcal/mol
Entropy at 298.15 K (vibrations below 60 cm^-1 counted as 60): 596.3 J/(mol K)
Rotational constants (GHz): 0.387, 0.274, 0.195

36
CP(C)[C@]1(OCc2[nH]cnc2C=O)Cc2csnc2C1 C13H16N3O2PS
C 3.45 -1.54 0.19
P 1.77 -1.93 0.83
C 2.09 -1.77 2.63
C 0.87 -0.32 0.54
O -0.42 -0.47 1.18
C -1.42 -1.18 0.47
C -2.28 -0.21 -0.28
N -2.65 0.98 0.27
C -3.40 1.66 -0.65
N -3.57 0.96 -1.74
C -2.87 -0.21 -1.53
C -2.77 -1.23 -2.56
O -2.11 -2.24 -2.46
C 0.74 0.04 -0.96
C 0.38 1.49 -0.90
C -0.24 2.44 -1.66
S -0.30 3.89 -0.74
N 0.46 3.28 0.61
C 0.75 2.02 0.36
C 1.41 0.97 1.20
H 4.11 -2.35 0.49
H 3.86 -0.61 0.59
H 3.45 -1.50 -0.89
H 1.13 -1.71 3.15
H 2.61 -2.66 2.98
H 2.68 -0.89 2.88
H -1.02 -1.92 -0.22
H -2.02 -1.70 1.22
H -2.29 1.35 1.14
H -3.79 2.64 -0.46
H -3.33 -1.00 -3.48
H 1.72 -0.10 -1.44
H 0.04 -0.60 -1.50
H -0.68 2.38 -2.64
H 2.49 1.04 1.12
H 1.13 1.01 2.25